## Isomers (computed, gas phase, 298.15 K)

### C4H5NO4S (±0.02 eV)

isomer	relative enthalpy (eV)
CC(=O)OCC(=S)[N+](=O)[O-]	1.971
CS(=O)(=O)CC#C[N+](=O)[O-]	4.255
CS(=O)(=O)c1nc(O)co1	0.000
O=CCOC(=S)C[N+](=O)[O-]	2.430
C#CN(C(=O)O)S(C)(=O)=O	0.585
CS(=O)(=O)c1cc(O)on1	0.792

### C6H10O4 (±0.02 eV)

isomer	relative enthalpy (eV)
COCC(=O)/C=C(\O)CO	1.897
COC(=O)[C@H](C)OC(C)=O	0.374
COC/C(O)=C/OC(C)=O	1.857
C=CCOC(=O)OCOC	1.860
COC(=O)[C@H](C)CC(=O)O	0.000
CC(=O)C[C@H](O)C(=O)CO	1.137

### C4H6O3 (±0.007 eV)

isomer	relative enthalpy (eV)
COC(=O)/C=C/O	0.299
COC(=O)/C=C\O	0.000

### C14H19FOSi (±0.03 eV)

isomer	relative enthalpy (eV)
C[Si](C)(C)[C@H]1CC[C@@H](c2ccc(F)cc2)C1=O	0.000
C=C(CO/C=C\c1ccc(F)cc1)[Si](C)(C)C	1.626
C=CO[C@H](/C=C/c1ccc(F)cc1)[Si](C)(C)C	1.716

### C12H16BNO2 (±0.03 eV)

isomer	relative enthalpy (eV)
CC(C)(C)c1cc2[nH]ccc2cc1B(O)O	0.000
C=C[C@H](C[C@@H](C=C)c1ccncc1)B(O)O	1.645

### C6H3ClF4N4O2 (±0.012 eV)

isomer	relative enthalpy (eV)
O/N=C/c1nc(NOC(F)(F)F)c(F)nc1Cl	0.000
O/N=C\c1nc(NOC(F)(F)F)c(F)nc1Cl	0.043

### C9H16O2S (±0.02 eV)

isomer	relative enthalpy (eV)
CS[C@@H]1CC[C@@H](CC(=O)O)CC1	0.000
CS[C@H](O)CC(=O)CC1CCC1	1.831
COC(=O)[C@@H]1CC[C@@H](SC)CC1	0.476
CS(=O)(=O)[C@]12CCCC[C@H]1CC2	1.517
C=C[C@H](S)OC(=O)CC(C)(C)C	1.053
C=C[C@H](OC(=O)CS)C(C)(C)C	1.111
CC(C)(C)C1=C[C@H](S(C)(=O)=O)C1	2.273
C[S@](=O)[C@H]1CCC=C[C@@H]1CCO	2.049

### C16H24N4OS (±0.04 eV)

isomer	relative enthalpy (eV)
CCc1cncc(N(C)[C@]23NCC[C@H]2CSC[C@H]3/C=N\O)c1	2.576
O=C(Nc1cnn[nH]1)[C@H]1C[C@H]2CCSC[C@@H]2[C@H]2CCCC[C@@H]21	0.000